Heats of reaction, calculated (isolated molecules, 298.15 K, ±0.7 kcal/mol)

reaction	reaction enthalpy (kcal/mol)	Gibbs energy of reaction (kcal/mol)
CCc1ccncc1[N+](=O)[O-] + ClCl -> CCc1ccnc(Cl)c1[N+](=O)[O-] + Cl	-26.7	-26.6
CCc1ccncc1[N+](=O)[O-] + O[N+](=O)[O-] -> CCc1c([N+](=O)[O-])cncc1[N+](=O)[O-] + O	-22.5	-21.3
CCc1ccncc1[N+](=O)[O-] + 3 [H][H] -> CCc1ccncc1N + 2 O	-112.6	-109.5
CCc1ccncc1[N+](=O)[O-] + ClCl -> CC(Cl)c1ccncc1[N+](=O)[O-] + Cl	-28.2	-27.4
CCc1ccncc1[N+](=O)[O-] + ClCl -> O=[N+]([O-])c1cnccc1CCCl + Cl	-28.3	-27.5
CCc1ccncc1[N+](=O)[O-] + O[N+](=O)[O-] -> CCc1ccnc([N+](=O)[O-])c1[N+](=O)[O-] + O	-21.4	-20.2
CCc1ccncc1[N+](=O)[O-] + C -> CC + Cc1ccncc1[N+](=O)[O-]	2.4	1.4
CCc1ccncc1[N+](=O)[O-] + ClCl -> CCc1c(Cl)cncc1[N+](=O)[O-] + Cl	-27.6	-26.9